Calculated reaction energies (gas phase, 298.15 K, ±4 kJ/mol)

reaction	type	ΔH (kJ/mol)
CN=C(C)c1cccc(S(=O)(=O)NCC(N)=O)c1 + water, O → CC(=O)c1cccc(S(=O)(=O)NCC(N)=O)c1 + methylamine, CN	reverse of the imine formation with methylamine	-4
CC(=O)c1cccc(S(=O)(=O)NC(Cl)C(N)=O)c1 + hydrogen chloride, Cl → CC(=O)c1cccc(S(=O)(=O)NCC(N)=O)c1 + chlorine, ClCl	reverse of the chlorination of a saturated carbon	113